Geometry and vibrations of C=CCCC(=O)O[C@@H](C)CC1CCC1, C12H20O2 (calculated, gas phase, Å, at the energy minimum)

34
C=CCCC(=O)O[C@@H](C)CC1CCC1 C12H20O2
H -1.20 2.70 -0.13
H -2.25 0.71 -2.93
H -0.15 1.19 1.56
H 3.35 -1.66 1.45
H 0.45 3.62 1.56
C -2.44 0.86 -1.87
C 2.88 -1.12 0.63
H -2.70 0.80 0.76
O 1.66 -0.05 2.41
C -0.49 1.92 -0.43
C -0.14 -2.97 -0.07
C -3.18 -0.25 -1.09
O 1.38 0.65 0.29
H -2.93 1.82 -1.72
C 0.42 1.64 0.74
H -4.25 -0.15 -0.95
H -2.97 -1.24 -1.51
H 1.76 3.28 0.42
H 0.10 2.32 -1.26
C -2.26 0.05 0.11
H -0.48 -2.42 -0.94
C 1.13 -2.90 0.33
H -1.90 -0.79 0.72
H -0.58 -0.06 -1.25
H 1.81 2.61 2.07
H 1.44 -3.46 1.21
H -0.86 -3.57 0.46
C 1.16 2.86 1.23
H 3.66 -0.56 0.10
H 2.96 -2.75 -0.75
C -1.27 0.70 -0.88
C 2.19 -2.09 -0.34
H 1.76 -1.54 -1.18
C 1.92 -0.13 1.23

Frequencies (harmonic, cm-1): 28, 48, 58, 75, 84, 99, 113, 143, 170, 188, 223, 237, 301, 307, 337, 409, 434, 450, 475, 489, 604, 635, 650, 711, 772, 794, 832, 862, 886, 905, 916, 936, 938, 944, 962, 975, 988, 999, 1020, 1021, 1049, 1053, 1115, 1132, 1150, 1163, 1188, 1207, 1226, 1235, 1242, 1257, 1263, 1273, 1282, 1291, 1300, 1322, 1326, 1356, 1374, 1382, 1400, 1412, 1421, 1458, 1478, 1479, 1483, 1491, 1491, 1496, 1509, 1518, 1696, 1790, 3021, 3038, 3043, 3044, 3049, 3057, 3063, 3065, 3070, 3084, 3093, 3111, 3114, 3122, 3127, 3128, 3138, 3140, 3148, 3235
Zero-point energy: 189.0 kcal/mol
Entropy at 298.15 K (vibrations below 60 cm^-1 counted as 60): 525.2 J/(mol K)
Rotational constants (GHz): 0.783, 0.535, 0.367